Acidities (calculated, gas phase, 298.15 K, ±0.5 kcal/mol)

**C=CC=CC(=O)OC(C)=O**

ion formed: atom | deprotonation enthalpy (kcal/mol)
C=CC=CC(=O)OC([CH2-])=O: C | 353.2

**Clc1c[nH]c2ccccc12**

Clc1c[n-]c2ccccc12: N | 342.1

**C=CC(NC=CCC)[N+](=O)[O-]**

C=C[C-](NC=CCC)[N+](=O)[O-]: C | 340.4

**N-methylacetamide (CNC(C)=O)**

C[N-]C(C)=O: N | 362.0
[CH2-]C(=O)NC: C | 378.4

**NCCNC(=O)NCC1CC1**

NCCNC(=O)[N-]CC1CC1: N | 357.0
NCC[N-]C(=O)NCC1CC1: N | 358.0

**c1noc2c1NCC2**

c1noc2c1[N-]CC2: N | 365.9

**O=P(O)(O)OCC(O)c1ccccc1**

O=P([O-])(O)OCC(O)c1ccccc1: O | 319.6